## Reaction enthalpies from bond strengths (computed, gas phase, 298.15 K, bond dissociation enthalpies in kJ/mol, ±2 kJ/mol)

C=CC(OC#N)c1ccc(C)cc1 + water (O) -> C=CC(O)c1ccc(C)cc1 + N#CO
Broken: C-O in C=CC(OC#N)c1ccc(C)cc1 190, O-H in water (O) 496
Formed: C-O in C=CC(O)c1ccc(C)cc1 305, O-H in N#CO 359
ΔH = 686 - 664 = 22 kJ/mol